Tautomers, computed (gas phase, 298.15 K, ±0.4 to 0.9 kcal/mol)

| tautomer A | tautomer B | ΔH (A to B) (kcal/mol) | ΔG (A to B) (kcal/mol) |
| --- | --- | --- | --- |
| O=C(CCc1ccccc1)Oc1ccccc1 | OC(=CCc1ccccc1)Oc1ccccc1 | 24.4 | 24.1 |
| N#Cc1ncc(NC(=O)C23CCCCC2NCCC3)[nH]1 | N#Cc1ncc(N=C(O)C23CCCCC2NCCC3)[nH]1 | 16.2 | 15.7 |
| N#Cc1ncc(NC(=O)C23CCCCC2NCCC3)[nH]1 | N#Cc1nc(NC(=O)C23CCCCC2NCCC3)c[nH]1 | -3.3 | -3.5 |
| N#Cc1ncc(NC(=O)C23CCCCC2NCCC3)[nH]1 | N#Cc1nc(N=C(O)C23CCCCC2NCCC3)c[nH]1 | 12.3 | 12.1 |
| CC(=O)ON1CCOC(C(F)(F)F)C1 | C=C(O)ON1CCOC(C(F)(F)F)C1 | 22.6 | 23.6 |
| N#CCC(=O)NCN | N#CC=C(O)NCN | 14.3 | 15.3 |
| N#CCC(=O)NCN | N#CCC(O)=NCN | 13.1 | 13.6 |